**Electron affinities of radicals (calculated, gas phase, 298.15 K, ±2 kJ/mol)**

{"radical": "C=CCC=COCB([O])O", "anion": "C=CCC=COCB([O-])O", "electron_affinity_kj_per_mol": 317}
{"radical": "C=CCC=CO[CH]C#N", "anion": "C=CCC=CO[CH-]C#N", "electron_affinity_kj_per_mol": 157}